# Bond dissociation enthalpies (calculated, isolated molecules, 298.15 K, machine-learned potential, ±3 kJ/mol)

## CC(=O)c1cccc2ccc(C)cc12

bond: radicals formed; bond dissociation enthalpy (kJ/mol)
C-C: methyl radical ([CH3]) + Cc1ccc2cccc([C]=O)c2c1; 343
C-C: acetyl radical (C[C]=O) + Cc1ccc2ccc[c]c2c1; 398
C-C: CC(=O)c1cccc2cc[c]cc12 + methyl radical ([CH3]); 433
C-H: [CH2]C(=O)c1cccc2ccc(C)cc12 + hydrogen atom ([H]); 401
C-H: CC(=O)c1[c]ccc2ccc(C)cc12 + hydrogen atom ([H]); 463
C-H: CC(=O)c1c[c]cc2ccc(C)cc12 + hydrogen atom ([H]); 473
C-H: CC(=O)c1cc[c]c2ccc(C)cc12 + hydrogen atom ([H]); 472
C-H: CC(=O)c1cccc2[c]cc(C)cc12 + hydrogen atom ([H]); 472
C-H: CC(=O)c1cccc2c[c]c(C)cc12 + hydrogen atom ([H]); 471
C-H: [CH2]c1ccc2cccc(C(C)=O)c2c1 + hydrogen atom ([H]); 371
C-H: CC(=O)c1cccc2ccc(C)[c]c12 + hydrogen atom ([H]); 466

## CC(=O)c1cccc2ccc(C3CC3)cc12

C-C: methyl radical ([CH3]) + O=[C]c1cccc2ccc(C3CC3)cc12; 343
C-C: acetyl radical (C[C]=O) + [c]1cccc2ccc(C3CC3)cc12; 399
C-C: CC(=O)c1cccc2cc[c]cc12 + [CH]1CC1; 473
C-H: [CH2]C(=O)c1cccc2ccc(C3CC3)cc12 + hydrogen atom ([H]); 401
C-H: CC(=O)c1[c]ccc2ccc(C3CC3)cc12 + hydrogen atom ([H]); 463
C-H: CC(=O)c1c[c]cc2ccc(C3CC3)cc12 + hydrogen atom ([H]); 473
C-H: CC(=O)c1cc[c]c2ccc(C3CC3)cc12 + hydrogen atom ([H]); 472
C-H: CC(=O)c1cccc2[c]cc(C3CC3)cc12 + hydrogen atom ([H]); 472
C-H: CC(=O)c1cccc2c[c]c(C3CC3)cc12 + hydrogen atom ([H]); 469
C-H: CC(=O)c1cccc2ccc([C]3CC3)cc12 + hydrogen atom ([H]); 404
C-H: CC(=O)c1cccc2ccc(C3[CH]C3)cc12 + hydrogen atom ([H]); 452
C-H: CC(=O)c1cccc2ccc(C3CC3)[c]c12 + hydrogen atom ([H]); 462

## CC(=O)c1cccc2ccc(CN)cc12

C-C: methyl radical ([CH3]) + NCc1ccc2cccc([C]=O)c2c1; 344
C-C: acetyl radical (C[C]=O) + NCc1ccc2ccc[c]c2c1; 399
C-C: CC(=O)c1cccc2cc[c]cc12 + [CH2]N; 401
C-N: [CH2]c1ccc2cccc(C(C)=O)c2c1 + amino radical ([NH2]); 303
C-H: [CH2]C(=O)c1cccc2ccc(CN)cc12 + hydrogen atom ([H]); 401
C-H: CC(=O)c1[c]ccc2ccc(CN)cc12 + hydrogen atom ([H]); 463
C-H: CC(=O)c1c[c]cc2ccc(CN)cc12 + hydrogen atom ([H]); 473
C-H: CC(=O)c1cc[c]c2ccc(CN)cc12 + hydrogen atom ([H]); 473
C-H: CC(=O)c1cccc2[c]cc(CN)cc12 + hydrogen atom ([H]); 472
C-H: CC(=O)c1cccc2c[c]c(CN)cc12 + hydrogen atom ([H]); 472
C-H: CC(=O)c1cccc2ccc([CH]N)cc12 + hydrogen atom ([H]); 332
N-H: CC(=O)c1cccc2ccc(C[NH])cc12 + hydrogen atom ([H]); 422
C-H: CC(=O)c1cccc2ccc(CN)[c]c12 + hydrogen atom ([H]); 466

## CC(=O)c1cccc2ccc(CO)cc12

C-C: methyl radical ([CH3]) + O=[C]c1cccc2ccc(CO)cc12; 345
C-C: acetyl radical (C[C]=O) + OCc1ccc2ccc[c]c2c1; 399
C-C: CC(=O)c1cccc2cc[c]cc12 + [CH2]O; 417
C-O: [CH2]c1ccc2cccc(C(C)=O)c2c1 + hydroxyl radical ([OH]); 337
C-H: [CH2]C(=O)c1cccc2ccc(CO)cc12 + hydrogen atom ([H]); 401
C-H: CC(=O)c1[c]ccc2ccc(CO)cc12 + hydrogen atom ([H]); 464
C-H: CC(=O)c1c[c]cc2ccc(CO)cc12 + hydrogen atom ([H]); 473
C-H: CC(=O)c1cc[c]c2ccc(CO)cc12 + hydrogen atom ([H]); 473
C-H: CC(=O)c1cccc2[c]cc(CO)cc12 + hydrogen atom ([H]); 472
C-H: CC(=O)c1cccc2c[c]c(CO)cc12 + hydrogen atom ([H]); 475
C-H: CC(=O)c1cccc2ccc([CH]O)cc12 + hydrogen atom ([H]); 350
O-H: CC(=O)c1cccc2ccc(C[O])cc12 + hydrogen atom ([H]); 441
C-H: CC(=O)c1cccc2ccc(CO)[c]c12 + hydrogen atom ([H]); 466